# Calculated bond dissociation enthalpies (isolated molecules, 298.15 K, some bonds left out, ±0.5 kcal/mol)

## COc1c[nH]cc1NN

bond: radicals formed, bond dissociation enthalpy (kcal/mol)
C-H: COc1[c][nH]cc1NN + [H], 117.8
C-H: COc1c[nH][c]c1NN + [H], 112.4
C-O: C[O] + NNc1[c]c[nH]c1, 104.4
C-H: [CH2]Oc1c[nH]cc1NN + [H], 97.4
C-N: COc1[c]c[nH]c1 + [NH]N, 87.4
N-H: COC1=C[N]C=C1NN + [H], 84.2
N-H: COc1c[nH]cc1N[NH] + [H], 79.2
N-H: COc1c[nH]cc1[N]N + [H], 73.2
C-O: [CH3] + NNc1c[nH]cc1[O], 53.5
N-N: COc1c[nH]cc1[NH] + [NH2], 48.0

## COc1c[nH]nc1C#N

C-C: COc1[c]n[nH]c1 + [C]#N, 137.4
C-H: COc1[c][nH]nc1C#N + [H], 120.8
C-O: C[O] + N#Cc1[c]c[nH]n1, 105.5
C-H: [CH2]Oc1c[nH]nc1C#N + [H], 99.2
N-H: COC1=C[N]N=C1C#N + [H], 99.1
C-O: [CH3] + N#Cc1n[nH]cc1[O], 63.3

## COc1c[nH]nc1S(=O)(=O)NC(C)(c1cc[nH]c1)[N+](=O)[O-]

C-H: COc1[c][nH]nc1S(=O)(=O)NC(C)(c1cc[nH]c1)[N+](=O)[O-] + [H], 120.9
C-H: COc1c[nH]nc1S(=O)(=O)NC(C)(c1[c][nH]cc1)[N+](=O)[O-] + [H], 120.8
C-H: COc1c[nH]nc1S(=O)(=O)NC(C)(c1[c]c[nH]c1)[N+](=O)[O-] + [H], 120.5
C-H: COc1c[nH]nc1S(=O)(=O)NC(C)(c1c[c][nH]c1)[N+](=O)[O-] + [H], 120.1
N-H: COc1c[nH]nc1S(=O)(=O)[N]C(C)(c1cc[nH]c1)[N+](=O)[O-] + [H], 108.4
C-O: C[O] + CC(NS(=O)(=O)c1[c]c[nH]n1)(c1cc[nH]c1)[N+](=O)[O-], 104.5
C-H: [CH2]C(NS(=O)(=O)c1n[nH]cc1OC)(c1cc[nH]c1)[N+](=O)[O-] + [H], 104.3
N-H: COC1=C[N]N=C1S(=O)(=O)NC(C)(c1cc[nH]c1)[N+](=O)[O-] + [H], 99.5
C-C: COc1c[nH]nc1S(=O)(=O)N[C](C)[N+](=O)[O-] + [c]1cc[nH]c1, 98.3
C-H: [CH2]Oc1c[nH]nc1S(=O)(=O)NC(C)(c1cc[nH]c1)[N+](=O)[O-] + [H], 98.3
N-H: COc1c[nH]nc1S(=O)(=O)NC(C)(C1=C[N]C=C1)[N+](=O)[O-] + [H], 97.4
C-S: COc1[c]n[nH]c1 + CC(N[S](=O)=O)(c1cc[nH]c1)[N+](=O)[O-], 88.7
N-S: COc1c[nH]nc1[S](=O)=O + CC([NH])(c1cc[nH]c1)[N+](=O)[O-], 77.0
C-C: COc1c[nH]nc1S(=O)(=O)N[C](c1cc[nH]c1)[N+](=O)[O-] + [CH3], 73.1
C-O: [CH3] + CC(NS(=O)(=O)c1n[nH]cc1[O])(c1cc[nH]c1)[N+](=O)[O-], 63.1

## COc1c[nH]nn1

C-H: COc1[c][nH]nn1 + [H], 122.6
C-O: C[O] + [c]1c[nH]nn1, 108.0
C-H: [CH2]Oc1c[nH]nn1 + [H], 98.7
N-H: COC1=C[N]N=N1 + [H], 95.0
C-O: [CH3] + [O]c1c[nH]nn1, 64.5

## COc1cc(B(O)O)ccc1Cl

B-O: COc1cc([B]O)ccc1Cl + [OH], 146.5
C-B: COc1c[c]ccc1Cl + O[B]O, 116.4
C-H: COc1cc(B(O)O)c[c]c1Cl + [H], 113.9
C-H: COc1cc(B(O)O)[c]cc1Cl + [H], 113.6
O-H: COc1cc(B([O])O)ccc1Cl + [H], 113.4
C-H: COc1[c]c(B(O)O)ccc1Cl + [H], 112.2
C-O: C[O] + OB(O)c1c[c]c(Cl)cc1, 100.1
C-H: [CH2]Oc1cc(B(O)O)ccc1Cl + [H], 98.0
C-Cl: COc1[c]ccc(B(O)O)c1 + [Cl], 93.6
C-O: [CH3] + [O]c1cc(B(O)O)ccc1Cl, 62.5

## COc1cc(C(=CON=CC2CCCCN2)NC(C)=O)[nH]n1

C-C: COc1c[c][nH]n1 + CC(=O)N[C]=CON=CC1CCCCN1, 127.9
C-H: COc1[c]c(C(=CON=CC2CCCCN2)NC(C)=O)[nH]n1 + [H], 123.6
C-H: COc1cc(C(=[C]ON=CC2CCCCN2)NC(C)=O)[nH]n1 + [H], 115.9
C-O: C[O] + CC(=O)NC(=CON=CC1CCCCN1)c1c[c]n[nH]1, 109.8
C-N: COc1cc([C]=CON=CC2CCCCN2)[nH]n1 + CC([NH])=O, 106.2
C-H: [CH2]C(=O)NC(=CON=CC1CCCCN1)c1cc(OC)n[nH]1 + [H], 102.9
C-H: COc1cc(C(=CON=CC2[CH]CCCN2)NC(C)=O)[nH]n1 + [H], 102.7
C-H: [CH2]Oc1cc(C(=CON=CC2CCCCN2)NC(C)=O)[nH]n1 + [H], 102.5
C-H: COc1cc(C(=CON=CC2CC[CH]CN2)NC(C)=O)[nH]n1 + [H], 101.9
C-H: COc1cc(C(=CON=CC2C[CH]CCN2)NC(C)=O)[nH]n1 + [H], 101.2
N-H: COC1=N[N]C(C(=CON=CC2CCCCN2)NC(C)=O)=C1 + [H], 98.7
N-H: COc1cc(C(=CON=CC2CCCC[N]2)NC(C)=O)[nH]n1 + [H], 97.6
C-H: COc1cc(C(=CON=CC2CCC[CH]N2)NC(C)=O)[nH]n1 + [H], 93.9
C-C: [CH]=NOC=C(NC(C)=O)c1cc(OC)n[nH]1 + [CH]1CCCCN1, 93.1
C-C: COc1cc(C(=CON=CC2CCCCN2)N[C]=O)[nH]n1 + [CH3], 92.6
N-H: COc1cc(C(=CON=CC2CCCCN2)[N]C(C)=O)[nH]n1 + [H], 91.9
C-O: [CH]=C(NC(C)=O)c1cc(OC)n[nH]1 + [O]N=CC1CCCCN1, 80.7
C-N: COc1cc(C([NH])=CON=CC2CCCCN2)[nH]n1 + C[C]=O, 77.4
C-H: COc1cc(C(=CON=C[C]2CCCCN2)NC(C)=O)[nH]n1 + [H], 76.4
C-O: [CH3] + CC(=O)NC(=CON=CC1CCCCN1)c1cc([O])n[nH]1, 66.0
N-O: COc1cc(C(=C[O])NC(C)=O)[nH]n1 + [N]=CC1CCCCN1, 15.1